## Conformers, computed (gas phase, atoms numbered as in the SMILES, hydrogens last, from a machine-learned potential, ±0.4 kJ/mol)

### O=C1C[C@H](CO)CCN1Br

{"conformer": "1", "shape": "C3-C4-C5-O6 176°; C4-C5-O6-H16 -179°", "energy_above_the_lowest_kj_per_mol": 0.00}
{"conformer": "2", "shape": "C3-C4-C5-O6 -176°; C4-C5-O6-H16 -175°", "energy_above_the_lowest_kj_per_mol": 1.18}
{"conformer": "3", "shape": "C3-C4-C5-O6 177°; C4-C5-O6-H16 -73°", "energy_above_the_lowest_kj_per_mol": 1.51}
{"conformer": "4", "shape": "C3-C4-C5-O6 60°; C4-C5-O6-H16 -178°", "energy_above_the_lowest_kj_per_mol": 2.57}
{"conformer": "5", "shape": "C3-C4-C5-O6 -64°; C4-C5-O6-H16 85°", "energy_above_the_lowest_kj_per_mol": 3.39}

### O=C1C[C@H](CO)CCN1C(F)(F)F

{"conformer": "1", "shape": "C3-C4-C5-O6 177°; C4-C5-O6-H19 -179°; C8-N9-C10-F11 -29°", "energy_above_the_lowest_kj_per_mol": 0.00}
{"conformer": "2", "shape": "C3-C4-C5-O6 -62°; C4-C5-O6-H19 176°; C8-N9-C10-F11 89°", "energy_above_the_lowest_kj_per_mol": 0.56}
{"conformer": "3", "shape": "C3-C4-C5-O6 -175°; C4-C5-O6-H19 -177°; C8-N9-C10-F11 -90°", "energy_above_the_lowest_kj_per_mol": 1.26}
{"conformer": "4", "shape": "C3-C4-C5-O6 179°; C4-C5-O6-H19 -75°; C8-N9-C10-F11 -147°", "energy_above_the_lowest_kj_per_mol": 1.58}
{"conformer": "5", "shape": "C3-C4-C5-O6 -63°; C4-C5-O6-H19 86°; C8-N9-C10-F11 -30°", "energy_above_the_lowest_kj_per_mol": 3.36}